## Vibrations (computed, isolated molecules, harmonic)

### COc1cc(F)cc(S(N)(=O)=O)c1N(C)C, C9H13FN2O3S

Frequencies (harmonic, cm-1): 51, 69, 91, 99, 133, 153, 174, 203, 222, 228, 240, 251, 259, 286, 296, 310, 324, 375, 397, 431, 468, 480, 482, 513, 552, 590, 605, 628, 655, 716, 732, 781, 855, 867, 891, 898, 962, 1005, 1072, 1086, 1116, 1122, 1159, 1177, 1182, 1189, 1202, 1207, 1231, 1238, 1301, 1329, 1355, 1414, 1443, 1447, 1466, 1490, 1493, 1504, 1505, 1508, 1513, 1520, 1533, 1584, 1636, 1646, 3001, 3020, 3029, 3085, 3091, 3102, 3113, 3149, 3164, 3232, 3236, 3474, 3616
Zero-point energy: 141.9 kcal/mol
Entropy at 298.15 K (vibrations below 60 cm^-1 counted as 60): 526.6 J/(mol K)
Rotational constants (GHz): 0.630, 0.436, 0.288

### O=C[C@H]1C[C@@H]1C(F)F, C5H6F2O

Frequencies (harmonic, cm-1): 75, 89, 144, 210, 234, 323, 452, 531, 673, 707, 787, 836, 889, 989, 1022, 1044, 1054, 1090, 1112, 1124, 1152, 1183, 1232, 1343, 1387, 1408, 1420, 1457, 1506, 1763, 2963, 3101, 3159, 3190, 3208, 3261
Zero-point energy: 65.9 kcal/mol
Entropy at 298.15 K (vibrations below 60 cm^-1 counted as 60): 366.7 J/(mol K)
Rotational constants (GHz): 4.182, 1.258, 1.118